## Computed geometry (isolated molecules, Å, at the energy minimum)

### CO[C@@H]1[N@@](C)[C@]1(CCN(N)CN)N(C)C, C9H23N5O

38
CO[C@@H]1[N@@](C)[C@]1(CCN(N)CN)N(C)C
C 0.2187 -0.6643 -1.9543
C 1.0068 1.8041 0.6641
H -1.8649 2.6413 -2.5304
H 0.4878 -0.4107 5.0065
H 0.2447 0.9547 3.8883
H 0.7320 -1.1274 -2.8134
H 1.7113 1.6633 -1.9577
H 1.3512 -1.9410 -0.6827
C 1.0647 -0.3913 1.8318
C 0.2675 -0.6270 0.5927
C 0.8273 0.0530 4.0855
H 1.8839 0.3194 4.1832
H -0.7145 2.8171 -3.6617
H -0.1249 -3.1889 0.3382
N 1.1154 1.4114 -2.7343
C 1.0347 -0.8957 -0.6917
H -1.9529 0.3164 -2.8623
H -0.5415 -2.8438 2.0271
H 0.4264 2.1997 -0.1660
C -0.8572 -2.7094 0.9867
N -1.0053 -1.3070 0.6239
N 0.2971 0.6785 1.2430
N -0.0375 0.7451 -2.2209
H -1.8698 -0.6473 2.4653
H 1.1092 2.5715 1.4300
H 2.1501 -0.3123 1.7433
H -0.7423 -1.1607 -1.8260
H -0.7853 0.5033 -4.1817
H 1.9552 -0.3105 -0.7099
H -1.8108 -3.2153 0.8394
H 2.0129 1.5515 0.3085
O 0.6391 -0.8934 3.0475
N -1.5255 2.2678 -3.4077
C -2.0627 -0.6657 1.3873
H 1.6454 0.7737 -3.3303
H -2.9819 -1.2224 1.2047
H -2.1973 0.3554 1.0453
C -1.1073 0.9069 -3.2115

Rotational constants (GHz): 0.981, 0.354, 0.321

### CO[C@@H]1[N@](C)[C@@]1(CCN(N)CN)N(C)C, C9H23N5O

38
CO[C@@H]1[N@](C)[C@@]1(CCN(N)CN)N(C)C
H 1.9531 0.9138 3.3615
C 1.1338 2.3196 1.1888
H 0.1149 2.7314 -2.8200
H -1.6139 -3.2612 -0.3319
N -1.3318 -0.8731 -1.4275
C 0.9972 -2.5959 -0.3707
H -2.0037 -0.2490 1.3828
H 2.1913 2.2786 -0.5036
N -0.0756 -1.9854 0.3915
H -0.7673 -3.8050 1.1368
N 2.2703 0.7066 2.4130
N 1.1937 0.8899 1.4926
H 0.2002 2.5053 0.6650
H -0.4754 1.0715 2.7963
C -0.0719 0.3945 2.0246
C -1.1562 -2.9352 0.6101
H -1.9299 -2.4833 1.2296
H -2.4496 0.9563 -1.4248
C -1.1077 0.1809 0.9272
H 0.1340 -0.5658 2.4924
C -2.5579 -0.1131 -1.6172
H 1.8376 -1.9082 -0.4388
N 2.2211 2.7885 0.3706
C 0.0380 1.6485 -2.8370
H -0.8562 1.3524 -3.3896
H 0.6918 -2.8983 -1.3823
H 0.7388 -0.6402 -1.9582
H -1.4038 1.1275 0.4836
H 0.9161 1.2298 -3.3346
C -0.5901 -0.7518 -0.1499
H -2.8968 -0.2494 -2.6434
O -0.0263 1.2181 -1.4864
H 1.3293 -3.4872 0.1598
H 1.1259 2.8952 2.1255
H -3.3271 -0.5082 -0.9548
C -0.0577 -0.1639 -1.3957
H 3.0909 2.5390 0.8249
H 2.5210 -0.2731 2.3900

Rotational constants (GHz): 0.707, 0.519, 0.381

### Cc1ncn([C@@H](COCO)[N+](=O)[O-])n1, C6H10N4O4

24
Cc1ncn([C@@H](COCO)[N+](=O)[O-])n1
O -1.8217 -0.0562 1.5816
H 3.2318 -3.3588 1.6115
N -1.2979 0.9817 1.2412
C 0.2744 -1.4819 -0.1935
N 1.4113 -0.7586 1.5663
C -1.5930 1.4544 -2.6723
H 0.7139 1.5437 1.1385
N 0.9003 -2.5363 0.2689
H 2.9032 -2.2906 2.9896
O -2.2358 2.6541 -2.3782
O -1.7451 2.1067 1.3941
H 1.8622 -3.6883 2.6637
C -0.1227 1.5292 -0.8418
H -0.4216 2.5692 -0.7236
O -1.1216 0.7953 -1.5194
H -0.7632 1.7135 -3.3309
N 0.5777 -0.3940 0.5498
C 1.5839 -2.0471 1.3508
C 2.4501 -2.8938 2.2086
H -2.2533 0.7358 -3.1536
C 0.0599 0.9241 0.5318
H 0.8313 1.4773 -1.3740
H -3.0304 2.4572 -1.8754
H -0.3938 -1.4366 -1.0339

Rotational constants (GHz): 1.407, 0.410, 0.355

### CN(C(N)=O)c1ccccc1, C8H10N2O

21
CN(C(N)=O)c1ccccc1
H 0.0834 2.9019 2.7423
H -0.7249 0.6354 3.3274
N 0.2450 -0.9814 -0.8476
H 1.0282 1.5252 -1.2033
C -0.8495 -1.7015 -1.2802
H 2.3062 -0.8255 -1.0137
C 1.4639 -1.1283 -1.6299
H -2.1874 -0.5545 -0.2126
H 1.4457 -0.5242 -2.5387
H -2.8266 -1.8329 -1.1391
H 1.5694 -2.1688 -1.9166
N -2.0433 -1.4533 -0.6380
C 0.6161 2.3497 0.7362
H -0.6342 -1.1847 1.6568
C -0.3474 0.8373 2.3347
O -0.7574 -2.5379 -2.1609
C 0.6451 1.3328 -0.2108
C 0.1787 0.0580 0.1122
C -0.3028 -0.1891 1.3991
C 0.1117 2.1091 2.0091
H 0.9802 3.3328 0.4737

Rotational constants (GHz): 2.407, 0.759, 0.638

### C[Si](C)(CCN)CO[C@@]1(O)Cc2ncccc2[C@H](OC(F)(F)F)C1, C15H23F3N2O3Si

47
C[Si](C)(CCN)CO[C@@]1(O)Cc2ncccc2[C@H](OC(F)(F)F)C1
C -1.8025 -1.2393 -0.6350
H -0.0065 1.5819 1.6162
C 3.1431 -2.0948 -0.9927
H -1.3794 -2.7091 -2.1002
C 2.6184 -1.9106 -2.2672
H -3.3285 3.4959 0.0282
C 0.3186 -2.7518 3.1886
H 2.1038 2.3246 -0.4452
H 1.2543 0.7843 -0.4480
F 0.5338 -3.8610 3.8751
H -1.7172 -3.1510 0.3203
F 1.2951 -1.8851 3.4806
N 1.3156 -1.7850 -2.5155
C 1.5922 1.5977 0.1975
C 0.9008 -2.0089 -0.1598
H -2.2560 4.1516 1.2639
H -2.8080 2.4810 1.3761
H -1.3342 4.1724 -2.2606
C -0.0632 -1.9672 0.9967
F -0.8207 -2.1995 3.6313
C 0.4693 -1.8434 -1.4783
H 0.3444 3.6444 -2.1490
H -0.2549 4.9140 -1.0833
Si -1.0080 2.6890 -0.2996
H -1.1162 -1.0816 -2.6806
O -3.1494 -1.2944 -1.0231
C -2.4880 3.2586 0.6816
H 3.2945 0.6081 0.7639
H -3.6760 -1.0003 -0.2738
C -1.5157 -2.1112 0.5764
H 3.2714 -1.8607 -3.1292
H 0.0900 -1.0274 1.5281
H -2.3851 1.1361 -1.7360
C 2.2659 -2.1366 0.0779
O 0.2747 -3.0616 1.8909
C -0.9906 -1.7296 -1.8169
H -0.6530 0.8772 -1.9616
H 2.6253 -2.2593 1.0898
N 2.4730 1.0022 1.2053
H 2.7985 1.7179 1.8436
O -1.4468 0.0619 -0.2143
H -2.1678 -1.8230 1.4012
C 0.3970 2.2660 0.8640
H 4.2091 -2.1963 -0.8499
H 0.7210 3.1636 1.4012
C -1.4250 1.0890 -1.2131
C -0.5174 3.9714 -1.5658

Rotational constants (GHz): 0.269, 0.167, 0.155